**Bonds broken and formed (calculated, isolated molecules, 298.15 K, bond dissociation enthalpies in kJ/mol, ±3 kJ/mol)**

NCc1ccc2nc(C3CC3)[nH]c2c1 + water (O) -> Oc1ccc2nc(C3CC3)[nH]c2c1 + methylamine (CN); broken C-C in NCc1ccc2nc(C3CC3)[nH]c2c1 399, O-H in water (O) 496; formed C-O in Oc1ccc2nc(C3CC3)[nH]c2c1 462, C-H in methylamine (CN) 388; ΔH 895 - 850 = 45 kJ/mol

O=C(C=CCCl)OO + hydrogen ([H][H]) -> hydrogen peroxide (OO) + O=CC=CCCl; broken O-C in O=C(C=CCCl)OO 344, H-H in hydrogen ([H][H]) 435; formed O-H in hydrogen peroxide (OO) 364, C-H in O=CC=CCCl 379; ΔH 779 - 743 = 36 kJ/mol

CC(CCc1ccccc1)CN(C)C + chloromethane (CCl) -> methane (C) + CC(CCc1ccc(Cl)cc1)CN(C)C; broken H-C in CC(CCc1ccccc1)CN(C)C 470, C-Cl in chloromethane (CCl) 350; formed H-C in methane (C) 438, C-Cl in CC(CCc1ccc(Cl)cc1)CN(C)C 407; ΔH 820 - 845 = -25 kJ/mol